## Vibrations of N#Cc1cn[nH]c1C(=O)Oc1nsc(C(F)F)n1, C8H3F2N5O2S (computed, isolated molecules, harmonic)

Harmonic vibrations (cm^-1): 16, 24, 30, 50, 59, 94, 146, 159, 174, 183, 202, 270, 322, 348, 386, 432, 480, 502, 566, 575, 596, 609, 619, 654, 666, 707, 710, 749, 776, 782, 869, 888, 889, 958, 1016, 1116, 1124, 1137, 1140, 1230, 1246, 1254, 1329, 1359, 1368, 1374, 1388, 1444, 1478, 1527, 1566, 1610, 1810, 2295, 3127, 3273, 3646
Zero-point energy: 3.307 eV
Entropy at 298.15 K (vibrations below 60 cm^-1 counted as 60): 532.2 J/(mol K)
Rotational constants (GHz): 0.925, 0.173, 0.162